# Calculated geometry (gas phase, Å, at the energy minimum)

30
C10H15N3O2
O 1.3787 -1.5290 0.4542
C -0.6720 -0.9807 -2.0192
H 3.3781 -1.9551 1.7444
H -2.5443 1.3743 -0.5830
C -1.5712 1.7646 -0.8944
H -0.7140 -1.9350 -2.5457
C -1.4882 0.0366 -2.8137
H -2.2881 -1.1201 -0.6202
C 3.2628 -1.2929 2.5801
H -2.0165 2.1021 -2.9672
C -1.3324 1.4886 -2.3774
N 0.9907 -0.1950 2.2433
H -0.3230 1.8307 -2.6248
H 0.3632 0.4561 2.6830
C 2.1827 -0.4227 2.9002
H 0.3826 -0.6994 -1.9921
H -1.2171 -0.0323 -3.8692
H -2.5437 -0.2451 -2.7491
H 0.4879 1.2914 -0.5219
N 2.4528 0.2086 4.0088
O 3.6870 -0.2514 4.3934
H -0.3697 1.8459 0.8930
H -1.6167 2.8458 -0.7556
N 4.1674 -1.1691 3.5072
C -0.4652 1.2138 0.0081
C -1.1990 -1.1989 -0.5994
C 0.6511 -0.7437 1.0252
H -1.3877 -0.2324 1.2975
H -0.9668 -2.2135 -0.2774
C -0.6694 -0.2422 0.4716

Structure: O=C(Nc1cnon1)C1CCCCCC1

37
C12H18N4O3
H -1.4092 3.1532 2.0504
H 2.8741 -0.5163 -2.2600
C 0.2721 -0.9503 -1.7828
C -0.3061 3.2090 0.0772
C -1.2937 -0.9778 0.1716
C -2.6561 -1.3889 0.6964
H -3.4360 -0.9524 0.0648
H -3.5935 -3.0645 1.0374
N 0.5993 2.1731 0.0594
N 2.5817 0.4958 -0.4316
C 0.7790 1.2839 1.0791
H 3.5778 -1.3483 -0.8608
O 0.1773 1.3349 2.1356
H -1.2876 0.1174 0.1830
O -1.4061 4.9042 -0.5856
H -2.7844 -1.0111 1.7153
C -1.0749 -1.4376 -1.2665
N -1.8936 4.6284 0.6583
H -1.1195 -2.5285 -1.3030
C 1.2288 -1.2199 0.5719
H 1.5309 -2.5486 -1.1072
N -0.4205 4.0177 -0.9405
H 0.4245 -1.2633 -2.8176
H 1.2003 2.0339 -0.7440
C -0.1827 -1.5074 1.0777
C -1.2344 3.5923 1.0872
H 0.2826 0.1430 -1.7818
C 1.4246 -1.4764 -0.9310
H -0.3042 -1.1123 2.0870
C 1.8166 0.2083 0.7887
C 2.7297 -0.7470 -1.2047
H -1.8796 -1.0626 -1.9023
O -2.7435 -2.8102 0.6772
H -0.2983 -2.5913 1.1371
H 3.4746 0.9172 -0.2215
H 2.4410 0.1930 1.6849
H 1.9091 -1.8906 1.1006

Structure: O=C(Nc1cnon1)[C@@H]1NC[C@@H]2CC[C@@H](CO)C[C@@H]21